**Computed geometry and vibrations (gas phase, Å, at the energy minimum)**

**N[C@@H]1O[C@H](Cc2cncnn2)[C@@H](CCO)C[C@@H]1S(N)(=O)=O, C11H19N5O4S**

40
N[C@@H]1O[C@H](Cc2cncnn2)[C@@H](CCO)C[C@@H]1S(N)(=O)=O
N 3.3515 0.0154 1.0055
N -1.4377 0.1074 -2.5941
H -2.2546 -1.8200 -0.5946
N 1.0984 2.0859 0.4398
H 2.2489 -1.7362 1.5069
H 0.6494 2.9780 0.2787
O -0.1181 2.2312 2.5640
C -0.7039 2.1356 -3.3346
H -4.1703 -1.0455 0.7007
H 0.4839 -2.5192 0.0963
H -0.2052 -1.6711 2.3807
C -0.7137 -0.7698 0.5039
H 0.9792 -2.0195 -2.2606
H -3.1253 -0.1014 1.7592
H -0.9708 3.1078 -3.7235
O -3.2538 0.6318 -0.1036
C 0.0987 -1.5775 -1.7941
H 1.4979 -0.2059 3.1175
H 2.0209 2.0082 0.0276
C -3.2249 -0.4969 0.7485
H -0.9671 -0.0936 2.5482
N 0.6014 1.8778 -3.1595
O 2.3521 2.1595 2.6526
C 0.8613 0.6761 -2.6826
O 1.6047 -0.8035 -0.1818
H 1.8947 0.4059 -2.5102
C 1.1314 -0.0422 2.1009
H 4.1037 -0.5846 0.7037
S 1.1210 1.7508 2.0411
H -2.1214 -2.3096 1.0854
N -1.7157 1.3202 -3.0831
H -0.8025 0.2366 0.0915
C -2.0807 -1.4449 0.4155
C 0.3651 -1.4959 -0.2918
C -0.1697 -0.2300 -2.3888
C 2.1189 -0.7082 1.1324
H -0.7523 -2.2240 -1.9933
C -0.2548 -0.6632 1.9543
H 3.6074 0.4999 1.8545
H -3.1479 0.3347 -1.0132

Harmonic vibrations (cm^-1): 23, 39, 52, 59, 74, 81, 85, 137, 162, 176, 195, 213, 221, 240, 265, 276, 303, 308, 337, 361, 374, 379, 407, 414, 421, 450, 463, 486, 517, 528, 556, 566, 616, 642, 655, 683, 693, 777, 779, 802, 819, 832, 858, 889, 910, 928, 936, 951, 979, 1002, 1023, 1040, 1052, 1067, 1087, 1091, 1108, 1110, 1116, 1132, 1152, 1159, 1160, 1175, 1191, 1200, 1223, 1250, 1255, 1264, 1290, 1297, 1319, 1331, 1340, 1357, 1366, 1379, 1384, 1392, 1402, 1410, 1418, 1423, 1432, 1434, 1447, 1481, 1487, 1491, 1525, 1563, 1568, 1616, 1658, 2929, 2956, 3011, 3014, 3027, 3060, 3068, 3074, 3083, 3094, 3113, 3135, 3190, 3209, 3498, 3530, 3621, 3631, 3785
Zero-point energy: 205.3 kcal/mol
Entropy at 298.15 K (vibrations below 60 cm^-1 counted as 60): 608.1 J/(mol K)
Rotational constants (GHz): 0.394, 0.251, 0.225

**N[C@@H]1O[C@@H](Oc2ccc(C(F)(F)F)c(C=O)n2)O[C@@H]1SC(F)(F)F, C11H8F6N2O4S**

32
N[C@@H]1O[C@@H](Oc2ccc(C(F)(F)F)c(C=O)n2)O[C@@H]1SC(F)(F)F
F 4.2569 -4.1433 -0.5334
H -2.9512 0.8568 -0.7077
H -0.6574 -2.4451 -2.2187
C 1.4347 -2.8447 -1.8859
F -2.7513 4.8963 0.1391
H -4.8607 1.3065 0.5405
N 1.1252 -1.2710 0.3644
C -1.1700 -0.0696 0.9336
O -2.4916 0.1631 1.1858
C -2.8641 1.2585 0.3028
F 4.8190 -2.2999 -1.5111
C 0.2080 -2.2910 -1.5934
H -1.4100 2.6879 -0.5043
N -4.0562 1.9015 0.6608
H -4.0259 2.2739 1.5989
O -0.5733 1.1558 0.5739
C -1.6717 4.8011 0.9142
F -1.7026 5.7945 1.7974
S -1.5873 3.2519 1.8252
H 1.5577 -3.4527 -2.7683
O -1.0932 -0.9576 -0.1777
H 2.9520 -0.7485 1.8524
H -0.6632 -0.5006 1.7887
C 2.5267 -2.6160 -1.0438
C -1.5950 2.1076 0.3951
C 3.3377 -1.4807 1.1256
C 2.3159 -1.8241 0.0835
F -0.6141 4.9848 0.1199
C 0.1131 -1.4985 -0.4469
C 3.8623 -3.2196 -1.4065
O 4.4444 -1.9472 1.1967
F 3.7851 -3.8299 -2.6008

Harmonic vibrations (cm^-1): 14, 16, 30, 36, 42, 56, 64, 86, 115, 130, 135, 175, 191, 196, 214, 244, 252, 276, 328, 339, 348, 376, 392, 405, 425, 435, 469, 486, 512, 547, 555, 566, 578, 585, 608, 650, 653, 668, 694, 763, 768, 771, 781, 793, 802, 848, 859, 885, 982, 991, 1002, 1007, 1017, 1032, 1065, 1090, 1141, 1147, 1160, 1175, 1181, 1189, 1212, 1216, 1224, 1276, 1290, 1307, 1324, 1337, 1344, 1354, 1375, 1387, 1404, 1434, 1467, 1519, 1618, 1648, 1661, 1781, 2977, 3074, 3131, 3172, 3221, 3234, 3538, 3639
Zero-point energy: 128.0 kcal/mol
Entropy at 298.15 K (vibrations below 60 cm^-1 counted as 60): 649.8 J/(mol K)
Rotational constants (GHz): 0.486, 0.082, 0.077

**N[C@@H]1O[C@@H](Oc2ccc(C(F)(F)F)c(C=O)n2)O[C@H]1SC(F)(F)F, C11H8F6N2O4S**

32
N[C@@H]1O[C@@H](Oc2ccc(C(F)(F)F)c(C=O)n2)O[C@H]1SC(F)(F)F
H -0.5470 -2.6956 -0.0601
O -0.7300 -0.9076 2.3505
F -3.4709 -1.3688 3.6765
C 1.5857 3.5617 -3.3615
F -4.8289 -2.8114 2.8271
F 2.0645 4.6761 -2.7925
C -0.9532 1.4274 -1.5740
C -1.0251 -2.2501 2.0308
O 0.8415 -1.4901 0.8799
F -3.0511 -3.4593 3.8657
H -1.9863 1.1211 -1.6292
F 0.7067 3.9427 -4.2902
C -0.3859 2.2788 -2.4914
C -0.1363 0.9558 -0.5357
O -0.7182 0.1277 0.3527
S -2.7136 -2.5198 1.4421
H 3.6163 3.0849 -1.7794
H 1.2053 -4.1235 0.3799
H -0.8713 -2.8622 2.9162
C 0.1239 -0.4248 1.3713
C 0.9601 2.6378 -2.3546
C -0.0411 -2.6286 0.9043
N 1.1275 1.2849 -0.3877
H -0.9690 2.6695 -3.3110
O 3.7173 2.0526 -0.0627
C 1.6772 2.1186 -1.2806
H 0.7867 0.3351 1.7649
N 0.6253 -3.8490 1.1587
C -3.5443 -2.5336 3.0385
H 1.2020 -3.7850 1.9868
C 3.1228 2.4522 -1.0313
F 2.6096 2.9827 -4.0038

Harmonic vibrations (cm^-1): 15, 19, 24, 29, 38, 50, 69, 80, 98, 112, 120, 166, 192, 219, 221, 236, 259, 293, 301, 336, 353, 374, 383, 410, 433, 448, 468, 481, 489, 515, 549, 566, 576, 594, 626, 638, 649, 669, 703, 759, 773, 781, 799, 806, 820, 856, 859, 931, 976, 999, 1004, 1014, 1021, 1040, 1061, 1092, 1135, 1146, 1162, 1180, 1182, 1192, 1201, 1209, 1212, 1219, 1309, 1314, 1328, 1345, 1347, 1350, 1374, 1403, 1436, 1452, 1469, 1519, 1615, 1647, 1677, 1766, 3025, 3066, 3114, 3188, 3218, 3231, 3526, 3620
Zero-point energy: 128.0 kcal/mol
Entropy at 298.15 K (vibrations below 60 cm^-1 counted as 60): 652.4 J/(mol K)
Rotational constants (GHz): 0.525, 0.083, 0.078

**N[C@@H]1O[C@H](Oc2ccc(C(F)(F)F)c(C=O)n2)O[C@H]1SC(F)(F)F, C11H8F6N2O4S**

32
N[C@@H]1O[C@H](Oc2ccc(C(F)(F)F)c(C=O)n2)O[C@H]1SC(F)(F)F
O 0.0545 0.5307 -1.8425
H 2.0726 0.9132 -1.5619
H 0.0714 -0.6799 4.1570
F -1.3691 -3.8902 3.1422
C 2.5004 -0.8414 -3.5673
C -1.2568 -1.5687 2.7221
C -1.7594 -1.4333 1.4291
H 1.7635 4.3475 -1.3283
C -0.3422 -0.6085 3.1633
C 1.2548 1.1757 -2.2324
C 0.0323 0.4231 2.3311
H -2.9058 -2.0808 -0.2909
C -1.6362 -2.6923 3.6573
F -0.9332 -2.6004 4.7989
H 0.9033 3.1691 -3.1111
C 0.9518 2.6871 -2.1372
C -2.7504 -2.3435 0.7675
S 1.7242 0.7472 -3.9117
H -1.7068 1.2244 -1.1055
H 0.7340 1.1826 2.6388
O -3.3313 -3.2496 1.3057
O -0.3968 2.7021 -1.6251
F -2.9219 -2.6552 3.9998
F 2.9561 -1.3262 -4.7191
N -1.3908 -0.4336 0.6124
O -0.1580 1.4824 0.2515
F 3.5304 -0.7349 -2.7245
N 1.9228 3.3508 -1.3419
C -0.6514 1.4632 -1.0981
H 1.9049 3.0091 -0.3899
C -0.5287 0.4595 1.0523
F 1.6616 -1.7288 -3.0417

Harmonic vibrations (cm^-1): 12, 16, 24, 33, 45, 52, 67, 85, 105, 115, 132, 177, 191, 197, 214, 244, 260, 276, 304, 335, 370, 382, 397, 404, 422, 451, 469, 481, 503, 530, 549, 564, 570, 578, 616, 652, 656, 670, 690, 768, 774, 782, 808, 823, 858, 859, 863, 936, 956, 1001, 1002, 1016, 1017, 1024, 1064, 1086, 1141, 1149, 1156, 1185, 1186, 1198, 1199, 1216, 1217, 1223, 1303, 1314, 1321, 1336, 1348, 1349, 1380, 1393, 1395, 1432, 1458, 1517, 1618, 1647, 1677, 1781, 2978, 3088, 3108, 3191, 3219, 3234, 3522, 3616
Zero-point energy: 128.0 kcal/mol
Entropy at 298.15 K (vibrations below 60 cm^-1 counted as 60): 650.4 J/(mol K)
Rotational constants (GHz): 0.374, 0.102, 0.092

**N[C@@H]1O[C@H]1NC(=O)c1ncno1, C5H6N4O3**

18
N[C@@H]1O[C@H]1NC(=O)c1ncno1
N 0.0851 0.0631 0.0849
C 2.3768 1.0609 -0.0803
H 4.3056 1.6233 -0.0624
H 3.9068 0.5606 1.1249
H -0.2568 0.5898 -0.7037
C -2.0631 -0.9115 -0.0652
C -3.6677 -0.7375 -1.3525
H -4.2976 -0.4202 -2.1647
C -0.7673 -0.8105 0.6774
N -4.0656 -1.6400 -0.5016
H 1.5716 -0.2728 1.4870
O 1.5732 1.7813 0.8995
N -2.4089 -0.2438 -1.1228
O -2.9836 -1.7611 0.3718
C 1.3297 0.3951 0.6704
N 3.7383 0.8191 0.1633
H 2.1684 1.3677 -1.0978
O -0.5449 -1.4634 1.6717

Harmonic vibrations (cm^-1): 33, 50, 71, 91, 200, 204, 280, 299, 345, 359, 464, 516, 542, 591, 636, 663, 741, 804, 811, 857, 921, 923, 932, 975, 1021, 1033, 1130, 1152, 1161, 1184, 1234, 1268, 1272, 1302, 1352, 1396, 1486, 1530, 1596, 1610, 1673, 1781, 3160, 3180, 3278, 3531, 3605, 3622
Zero-point energy: 81.3 kcal/mol
Entropy at 298.15 K (vibrations below 60 cm^-1 counted as 60): 432.7 J/(mol K)
Rotational constants (GHz): 3.008, 0.417, 0.384

**N[C@@H]1O[C@@H]2[C@@H](CO)C[C@@H]2CS1, C7H13NO2S**

24
N[C@@H]1O[C@@H]2[C@@H](CO)C[C@@H]2CS1
H -3.0043 -0.8888 0.0829
C 0.3308 0.6245 -1.1845
H -0.1580 1.5727 -0.9594
H -1.5494 -0.0050 -2.2712
C -0.6699 -0.4038 -1.7683
H 0.4504 -1.1586 2.3888
H 0.9335 0.6787 3.7838
O 0.2742 0.5512 1.2807
C -0.8810 -0.9720 -0.3440
H 1.2781 -0.8596 0.1410
H -0.6043 1.2533 3.6205
C 0.3956 -0.2164 0.0963
H 3.0580 -0.1972 -2.6647
H -0.8531 -2.0553 -0.2428
C -0.1510 -0.2462 2.3659
S -1.9226 -0.7045 2.1752
H -0.1692 -1.1181 -2.4171
C -2.0772 -0.4076 0.3912
H 1.3991 1.4183 -2.8608
H 2.2661 1.5210 -1.3164
H -2.1699 0.6632 0.2128
N -0.0295 0.4217 3.6122
O 2.2394 -0.3607 -2.1953
C 1.6141 0.8895 -1.9272

Harmonic vibrations (cm^-1): 52, 91, 126, 181, 192, 214, 252, 303, 328, 346, 373, 389, 429, 497, 584, 646, 678, 699, 757, 807, 839, 867, 883, 934, 958, 985, 1013, 1035, 1097, 1112, 1125, 1136, 1142, 1152, 1191, 1216, 1236, 1238, 1247, 1262, 1286, 1291, 1313, 1335, 1360, 1377, 1408, 1428, 1453, 1480, 1492, 1521, 1652, 3004, 3032, 3044, 3045, 3059, 3071, 3082, 3090, 3116, 3138, 3509, 3605, 3864
Zero-point energy: 128.2 kcal/mol
Entropy at 298.15 K (vibrations below 60 cm^-1 counted as 60): 429.3 J/(mol K)
Rotational constants (GHz): 1.899, 0.618, 0.509